Reaction energies, computed (gas phase, 298.15 K, machine-learned potential, ±0.9 kcal/mol):

reaction: reaction enthalpy (kcal/mol)
- COC(=O)CCc1cccc(CO)c1 + nitric acid, O[N+](=O)[O-] -> COC(=O)CCc1ccc([N+](=O)[O-])c(CO)c1 + water, O: -29.7
- COC(=O)CCc1cccc(CO)c1 + methane, C -> CCC(=O)OC + Cc1cccc(CO)c1: 3.0